Calculated conformers (gas phase, atoms numbered as in the SMILES, hydrogens last, ±0.4 kJ/mol)

**F/C=C\C=N/c1cccs1**

conformer: shape | energy above the lowest (kJ/mol)
1: C2-C3-C4-N5 -170°; C4-N5-C6-C7 -160° | 0.0
2: C2-C3-C4-N5 57°; C4-N5-C6-C7 -165° | 17.1

**F/C=C\C=N\c1cccs1**

1: C2-C3-C4-N5 -179°; C4-N5-C6-C7 -30° | 0.0
2: C2-C3-C4-N5 6°; C4-N5-C6-C7 31° | 18.2

**CP(C)[C@H]1CNCC[C@H](F)[C@H]1C#Cc1cccc2nn[nH]c12**

1: C1-P2-C4-C5 168°; hydrogen bond N21-H···N6 1.90 Å | 0.0
2: C1-P2-C4-C5 -46°; hydrogen bond N21-H···N6 1.91 Å | 3.5
3: C1-P2-C4-C5 76° | 20.4
4: C1-P2-C4-C5 -69° | 32.1

**CP(C)[C@H]1CNCC[C@H](F)[C@@H]1C#Cc1cccc2nn[nH]c12**

conformer: shape; energy above the lowest (kJ/mol)
1: C1-P2-C4-C5 159°; 0.0
2: C1-P2-C4-C5 162°; 0.4
3: C1-P2-C4-C5 -83°; 2.0
4: C1-P2-C4-C5 -67°; 2.4
5: C1-P2-C4-C5 169°; 3.6

**CP(C)[C@H]1CNCC[C@@H](F)[C@@H]1C#Cc1cccc2nn[nH]c12**

1: C1-P2-C4-C5 -41°; 0.0
2: C1-P2-C4-C5 -50°; 3.4
3: C1-P2-C4-C5 173°; 6.4
4: C1-P2-C4-C5 154°; 10.2

**CS(=O)(=O)COC(=O)OCc1ccc(F)cc1**

conformer: shape | energy above the lowest (kJ/mol)
1: C1-S2-C5-O6 61°; S2-C5-O6-C7 -96°; C5-O6-C7-O8 -4°; O6-C7-O9-C10 -170°; C7-O9-C10-C11 74° | 0.0
2: C1-S2-C5-O6 -64°; S2-C5-O6-C7 -91°; C5-O6-C7-O8 -13°; O6-C7-O9-C10 -176°; C7-O9-C10-C11 98° | 1.4
3: C1-S2-C5-O6 -62°; S2-C5-O6-C7 -92°; C5-O6-C7-O8 -12°; O6-C7-O9-C10 -175°; C7-O9-C10-C11 91° | 1.4
4: C1-S2-C5-O6 107°; S2-C5-O6-C7 -76°; C5-O6-C7-O8 -3°; O6-C7-O9-C10 177°; C7-O9-C10-C11 -82° | 3.7
5: C1-S2-C5-O6 -62°; S2-C5-O6-C7 -98°; C5-O6-C7-O8 -10°; O6-C7-O9-C10 180°; C7-O9-C10-C11 -178° | 5.3